Heats of reaction (computed, gas phase, 298.15 K, machine-learned potential, ±0.9 kcal/mol)

reaction                                                                                                           type                                             heat of reaction (kcal/mol)  Gibbs energy of reaction (kcal/mol)  log10 K
NC(=O)c1cccc2cccc(F)c12 + methane, C → Cc1cccc2cccc(F)c12 + formamide, NC=O                                        exchange of groups with methane                  4.7                          2.5                                  -1.8
NC(=O)c1cccc2cccc(F)c12 + nitric acid, O[N+](=O)[O-] → NC(=O)c1c([N+](=O)[O-])ccc2cccc(F)c12 + water, O            nitration of the aromatic ring with nitric acid  -25.8                        -24.0                                17.6
NC(=O)c1cccc2cccc(F)c12 + chlorine, ClCl → NC(=O)c1cc(Cl)cc2cccc(F)c12 + hydrogen chloride, Cl                     chlorination of the aromatic ring                -28.9                        -28.5                                20.9
NC(=O)c1cccc2cccc(F)c12 + nitric acid, O[N+](=O)[O-] → NC(=O)c1cccc2ccc([N+](=O)[O-])c(F)c12 + water, O            nitration of the aromatic ring with nitric acid  -23.1                        -21.7                                15.9
NC(=O)c1ccccc1C(=O)Nc1cccnc1 + nitric acid, O[N+](=O)[O-] → NC(=O)c1ccccc1C(=O)Nc1ccc([N+](=O)[O-])nc1 + water, O  nitration of the aromatic ring with nitric acid  -30.0                        -28.4                                20.8
NC(=O)c1ccccc1C(=O)Nc1cccnc1 + chlorine, ClCl → NC(=O)c1ccccc1C(=O)Nc1cnccc1Cl + hydrogen chloride, Cl             chlorination of the aromatic ring                -27.3                        -26.5                                19.4
NC(=O)c1ccccc1C(=O)Nc1cccnc1 + water, O → NC(=O)c1ccccc1C(=O)O + 3-aminopyridine, Nc1cccnc1                        hydrolysis of the C(=O)-N bond                   5.4                          3.6                                  -2.7
NC(=O)c1ccccc1C(=O)Nc1cccnc1 + methane, C → Cc1ccccc1C(=O)Nc1cccnc1 + formamide, NC=O                              exchange of groups with methane                  8.8                          5.7                                  -4.2